Relaxed molecules, computed positions (Å). Atoms in the order of the SMILES, hydrogens last

CC(=O)NC[C@@H](Br)C(N)=O:

Bonds of each atom but hydrogen, with their lengths:
C1: C2 1.508, H11 1.088, H12 1.088, H13 1.086
C2: C1 1.508, O3 1.219, N4 1.362
O3: C2 1.219
N4: C2 1.362, C5 1.443, H14 1.005
C5: N4 1.443, C6 1.518, H15 1.088, H16 1.086
C6: C5 1.518, Br7 1.954, C8 1.525, H17 1.088
Br7: C6 1.954
C8: C6 1.525, N9 1.355, O10 1.217
N9: C8 1.355, H18 1.005, H19 1.004
O10: C8 1.217

C6 [C@@H]: H17, Br7, C8 clockwise seen from C5

C1: at (0.796, -2.868, 0.507)
C2: at (0.417, -1.519, 1.063)
O3: at (-0.390, -1.388, 1.967)
N4: at (1.045, -0.452, 0.496)
C5: at (0.672, 0.892, 0.867)
C6: at (-0.626, 1.298, 0.192)
Br7: at (-1.184, 3.045, 0.865)
C8: at (-0.486, 1.361, -1.325)
N9: at (-1.615, 1.679, -2.003)
O10: at (0.561, 1.073, -1.874)
H11: at (-0.080, -3.309, 0.035)
H12: at (1.086, -3.511, 1.335)
H13: at (1.607, -2.817, -0.214)
H14: at (1.508, -0.567, -0.389)
H15: at (1.469, 1.573, 0.577)
H16: at (0.534, 0.928, 1.944)
H17: at (-1.425, 0.615, 0.474)
H18: at (-1.523, 1.830, -2.992)
H19: at (-2.368, 2.137, -1.523)

O=C(CB(O)O)C[N+](=O)[O-]:

Bonds of each atom but hydrogen, with their lengths:
O1: C2 1.212
C2: O1 1.212, C3 1.496, C7 1.523
C3: C2 1.496, B4 1.592, H11 1.088, H12 1.096
B4: C3 1.592, O5 1.354, O6 1.358
O5: B4 1.354, H13 0.964
O6: B4 1.358, H14 0.959
C7: C2 1.523, N8 1.487, H15 1.085, H16 1.087
N8: C7 1.487, O9 1.222, O10 1.219
O9: N8 1.222
O10: N8 1.219

O1: at (-0.184, -1.418, -1.381)
C2: at (-0.522, -0.616, -0.537)
C3: at (0.241, -0.408, 0.733)
B4: at (1.820, -0.386, 0.532)
O5: at (2.431, -1.025, -0.494)
O6: at (2.552, 0.272, 1.467)
C7: at (-1.821, 0.146, -0.764)
N8: at (-1.724, 1.536, -0.246)
O9: at (-0.824, 2.216, -0.715)
O10: at (-2.521, 1.893, 0.604)
H11: at (-0.100, 0.456, 1.299)
H12: at (0.033, -1.289, 1.351)
H13: at (1.787, -1.449, -1.073)
H14: at (3.493, 0.206, 1.293)
H15: at (-2.018, 0.209, -1.829)
H16: at (-2.640, -0.340, -0.240)

CC(=O)[C@@H]1C(=O)N[C@@H]1CCl:

Bonds of each atom but hydrogen, with their lengths:
C1: C2 1.500, H11 1.090, H12 1.092, H13 1.086
C2: C1 1.500, O3 1.211, C4 1.510
O3: C2 1.211
C4: C2 1.510, C5 1.551, C8 1.556, H14 1.091
C5: C4 1.551, O6 1.200, N7 1.362
O6: C5 1.200
N7: C5 1.362, C8 1.466, H15 1.006
C8: C4 1.556, N7 1.466, C9 1.509, H16 1.089
C9: C8 1.509, Cl10 1.793, H17 1.083, H18 1.084
Cl10: C9 1.793

C1: at (0.681, 2.211, -1.242)
C2: at (0.199, 1.399, -0.077)
O3: at (-0.542, 1.836, 0.775)
C4: at (0.719, -0.018, -0.033)
C5: at (0.331, -0.937, -1.221)
O6: at (0.418, -0.868, -2.416)
N7: at (-0.157, -1.875, -0.363)
C8: at (0.063, -1.106, 0.865)
C9: at (-1.212, -0.768, 1.598)
Cl10: at (-1.934, -2.298, 2.192)
H11: at (0.503, 1.667, -2.170)
H12: at (1.760, 2.356, -1.162)
H13: at (0.182, 3.175, -1.250)
H14: at (1.805, 0.010, 0.067)
H15: at (-0.607, -2.761, -0.520)
H16: at (0.764, -1.588, 1.545)
H17: at (-1.945, -0.301, 0.952)
H18: at (-1.029, -0.136, 2.459)

CC#C[C@@H]1N[C@H]1CCO:

Bonds of each atom but hydrogen, with their lengths:
C1: C2 1.459, H10 1.088, H11 1.089, H12 1.089
C2: C1 1.459, C3 1.207
C3: C2 1.207, C4 1.440
C4: C3 1.440, N5 1.482, C6 1.486, H13 1.081
N5: C4 1.482, C6 1.473, H14 1.014
C6: C4 1.486, N5 1.473, C7 1.507, H15 1.083
C7: C6 1.507, C8 1.522, H16 1.094, H17 1.092
C8: C7 1.522, O9 1.412, H18 1.096, H19 1.089
O9: C8 1.412, H20 0.967

C1: at (3.672, 0.174, 2.160)
C2: at (2.337, 0.155, 1.571)
C3: at (1.233, 0.146, 1.083)
C4: at (-0.084, 0.112, 0.502)
N5: at (-0.641, -1.194, 0.078)
C6: at (-0.236, -0.210, -0.941)
C7: at (-1.321, 0.385, -1.801)
C8: at (-2.693, 0.443, -1.144)
O9: at (-3.249, -0.839, -0.941)
H10: at (4.033, 1.196, 2.258)
H11: at (4.375, -0.376, 1.537)
H12: at (3.665, -0.281, 3.149)
H13: at (-0.816, 0.758, 0.965)
H14: at (0.077, -1.902, 0.186)
H15: at (0.698, -0.416, -1.450)
H16: at (-1.016, 1.393, -2.096)
H17: at (-1.410, -0.209, -2.713)
H18: at (-2.643, 1.000, -0.201)
H19: at (-3.378, 0.982, -1.796)
H20: at (-2.599, -1.317, -0.408)